Bond strengths of C#Cc1cccc(C(=O)OCCO)c1, computed (gas phase, 298.15 K, ±2 kJ/mol):

bond	radicals formed	bond dissociation enthalpy (kJ/mol)
C-C	[C]#C + O=C(OCCO)c1c[c]ccc1	584.2
C-H	[C]#Cc1cccc(C(=O)OCCO)c1 + hydrogen atom ([H])	550.4
C-H	C#Cc1[c]c(C(=O)OCCO)ccc1 + hydrogen atom ([H])	481.3
C-H	C#Cc1[c]ccc(C(=O)OCCO)c1 + hydrogen atom ([H])	477.7
C-H	C#Cc1cc[c]c(C(=O)OCCO)c1 + hydrogen atom ([H])	477.1
C-H	C#Cc1c[c]cc(C(=O)OCCO)c1 + hydrogen atom ([H])	474.2
C-C	C#Cc1c[c]ccc1 + O=[C]OCCO	450.8
O-H	C#Cc1cccc(C(=O)OCC[O])c1 + hydrogen atom ([H])	446.7
C-O	C#Cc1cccc([C]=O)c1 + [O]CCO	420.8
C-H	C#Cc1cccc(C(=O)O[CH]CO)c1 + hydrogen atom ([H])	417.9
C-O	C#Cc1cccc(C(=O)OC[CH2])c1 + hydroxyl radical ([OH])	400.4
C-H	C#Cc1cccc(C(=O)OC[CH]O)c1 + hydrogen atom ([H])	381.8
C-O	C#Cc1cccc(C([O])=O)c1 + [CH2]CO	379.9
C-C	C#Cc1cccc(C(=O)O[CH2])c1 + [CH2]O	364.7